**Bond lengths and angles of O=Cc1ncn[nH]1 (calculated, gas phase, atoms numbered as in the SMILES, hydrogens last)**

bond	length (Å)
O1=C2	1.210
C2-C3	1.468
C3:N4	1.323
N4:C5	1.355
C5:N6	1.327
N6:N7	1.341
N7:C3	1.343

angle	value (degrees)
O1-C2-C3	121.9
C2-C3-N4	126.8
C2-C3-N7	123.2
N4-C3-N7	110.1
C3-N4-C5	102.4
N4-C5-N6	115.0
C5-N6-N7	102.2
N6-N7-C3	110.3